Reaction thermochemistry (computed, gas phase, 298.15 K, machine-learned potential, ±0.02 eV):

reaction: heat of reaction (eV)
- CC#CCN + C = C#CCN + CC: 0.294
- CC#CCN + [H][H] = CC=CCN: -1.695
- CC#CCN + ClCl = NCC#CCCl + Cl: -1.052
- CC#CCN + ClCl = CC#CC(N)Cl + Cl: -1.376